Calculated reaction enthalpies from bond strengths (gas phase, 298.15 K, bond dissociation enthalpies in kJ/mol, ±2 kJ/mol)

NC(=O)COC(=O)CC(F)(F)F + ClCl → NC(=O)Cl + O=C(CC(F)(F)F)OCCl
Broken: C-C in NC(=O)COC(=O)CC(F)(F)F 361.9, Cl-Cl in ClCl 242.0
Formed: C-Cl in NC(=O)Cl 353.2, C-Cl in O=C(CC(F)(F)F)OCCl 343.0
ΔH = 603.9 - 696.2 = -92.3 kJ/mol